**Reaction energies, calculated (isolated molecules, 298.15 K, ±3 kJ/mol)**

{"reaction": "COc1ccc2cc(O)oc2c1 + ClCl (chlorine) -> COc1cc2oc(O)cc2cc1Cl + Cl (hydrogen chloride)", "heat_of_reaction_kj_per_mol": -114}
{"reaction": "COc1ccc2cc(O)oc2c1 + O[N+](=O)[O-] (nitric acid) -> COc1cc([N+](=O)[O-])c2cc(O)oc2c1 + O (water)", "heat_of_reaction_kj_per_mol": -130}
{"reaction": "COc1ccc2cc(O)oc2c1 + O[N+](=O)[O-] (nitric acid) -> COc1ccc2c([N+](=O)[O-])c(O)oc2c1 + O (water)", "heat_of_reaction_kj_per_mol": -149}
{"reaction": "COc1ccc2cc(O)oc2c1 + ClCl (chlorine) -> COc1ccc2cc(O)oc2c1Cl + Cl (hydrogen chloride)", "heat_of_reaction_kj_per_mol": -108}
{"reaction": "COc1ccc2cc(O)oc2c1 + ClCl (chlorine) -> Oc1cc2ccc(OCCl)cc2o1 + Cl (hydrogen chloride)", "heat_of_reaction_kj_per_mol": -127}